Reaction thermochemistry, calculated (gas phase, 298.15 K, ±3 kJ/mol):

reaction	type	heat of reaction (kJ/mol)
C1CC2NCCC2CN1 + ClCl ⇌ ClC12CCNCC1CCN2 + Cl	chlorination of a saturated carbon	-155.8
C1CC2NCCC2CN1 + ClCl ⇌ ClC1CC2NCCC2CN1 + Cl	chlorination of a saturated carbon	-154.0
C=Cc1cc(Br)cc(CN)c1 + C=CC=C ⇌ NCc1cc(Br)cc(C2CC=CCC2)c1	Diels-Alder reaction with 1,3-butadiene	-157.4
C=Cc1cc(Br)cc(CN)c1 + Br ⇌ CC(Br)c1cc(Br)cc(CN)c1	addition of hydrogen bromide to the C=C bond	-68.4
C=Cc1cc(Br)cc(CN)c1 + Cl ⇌ C=Cc1cc(Cl)cc(CN)c1 + Br	exchange of bromine for chlorine	5.6
C=Cc1cc(Br)cc(CN)c1 + BrBr ⇌ NCc1cc(Br)cc(C(Br)CBr)c1	addition of bromine to the C=C bond	-111.1
CC(=O)Nc1cccc(OCC#N)c1 + O ⇌ CC(=O)Nc1cccc(OCC(N)=O)c1	addition of water to the C≡N bond	-94.7
CC(=O)Nc1cccc(OCC#N)c1 + O ⇌ CC(=O)O + N#CCOc1cccc(N)c1	hydrolysis of the C(=O)-N bond	6.7
CC(=O)Nc1cccc(OCC#N)c1 + ClCl ⇌ CC(=O)Nc1cc(Cl)cc(OCC#N)c1 + Cl	chlorination of the aromatic ring	-120.5
CC(=O)Nc1cccc(OCC#N)c1 + C ⇌ CC#N + COc1cccc(NC(C)=O)c1	exchange of groups with methane	-8.8
CC(=O)OC=CN=[N+]=[N-] + C#C ⇌ CC(=O)OC=Cn1ccnn1	addition of acetylene to the azide	-269.7
CC(=O)OC=CN=[N+]=[N-] + Br ⇌ CC(=O)OCC(Br)N=[N+]=[N-]	addition of hydrogen bromide to the C=C bond	-64.2
CC(=O)OC=CN=[N+]=[N-] + Cl ⇌ CC(=O)OCC(Cl)N=[N+]=[N-]	addition of hydrogen chloride to the C=C bond	-56.0
CC(=O)OC=CN=[N+]=[N-] + [H][H] ⇌ CC(=O)OCCN=[N+]=[N-]	hydrogenation of the C=C bond	-119.7
C[Si](C)(C)C(Br)CCC1CO1 + ClCl ⇌ C[Si](C)(C)C(Cl)(Br)CCC1CO1 + Cl	chlorination of a saturated carbon	-117.9
C[Si](C)(C)C(Br)CCC1CO1 + N ⇌ C[Si](C)(C)C(N)CCC1CO1 + Br	exchange of bromine for amino	36.2
C[Si](C)(C)C(Br)CCC1CO1 + Cl ⇌ C[Si](C)(C)C(Cl)CCC1CO1 + Br	exchange of bromine for chlorine	12.1
C[Si](C)(C)C(Br)CCC1CO1 + O ⇌ C[Si](C)(C)C(Br)CCC(O)CO	opening of the epoxide with water	-90.2
COC(C)(N)O ⇌ C=C(N)OC + O	loss of water	66.7
COC(C)(N)O + C ⇌ CC + COC(N)O	exchange of groups with methane	27.7
COC(C)(N)O + ClCl ⇌ COC(N)(O)CCl + Cl	chlorination of a saturated carbon	-115.6
COC(C)(N)O + ClCl ⇌ CC(N)(O)OCCl + Cl	chlorination of a saturated carbon	-133.3